**Isomers, calculated (isolated molecules, 298.15 K)**

C6H7FOS (±0.008 eV):

{"isomer": "C=C/C=C(/SC)C(=O)F", "relative_enthalpy_ev": 0.118}
{"isomer": "C=C/C=C(\\SC)C(=O)F", "relative_enthalpy_ev": 0.000}

C12H12F3N3O3S (±0.014 eV):

{"isomer": "O=C(O)/C(=N/C1(OC(F)(F)F)CCSCC1)c1ccncn1", "relative_enthalpy_ev": 0.002}
{"isomer": "O=C(O)/C(=N\\C1(OC(F)(F)F)CCSCC1)c1ccncn1", "relative_enthalpy_ev": 0.000}

C11H16ClFN2OS (±0.012 eV):

{"isomer": "F[C@@H]1CCS[C@@H]1/N=C/[C@]12CC[C@@H](Cl)[C@@H]1NCO2", "relative_enthalpy_ev": 0.661}
{"isomer": "F[C@@H]1CCS[C@@H]1/N=C\\[C@@]12CC[C@H](Cl)[C@@H]1NCO2", "relative_enthalpy_ev": 0.182}
{"isomer": "F[C@@H]1CCS[C@@H]1/N=C/[C@]12CC[C@@H](Cl)[C@H]1NCO2", "relative_enthalpy_ev": 0.000}

C7H6N4O2 (±0.02 eV):

{"isomer": "COCC(=O)c1cnnc(C#N)n1", "relative_enthalpy_ev": 2.464}
{"isomer": "CC(=O)Oc1cccnc1N=[N+]=[N-]", "relative_enthalpy_ev": 1.191}
{"isomer": "N#Cc1c(NN)cncc1C(=O)O", "relative_enthalpy_ev": 0.599}
{"isomer": "COC(=O)c1ncnc2[nH]ncc12", "relative_enthalpy_ev": 0.091}
{"isomer": "O=C(Oc1ncc[nH]1)c1cn[nH]c1", "relative_enthalpy_ev": 0.077}
{"isomer": "O=C(Nc1ncn[nH]1)c1ccco1", "relative_enthalpy_ev": 0.000}